Calculated electron affinities of radicals (isolated molecules, 298.15 K, from a machine-learned potential, ±0.02 eV)

radical: anion | electron affinity (eV)
- CC(C)[C](N)C(=O)O: CC(C)[C-](N)C(=O)O | 1.061
- CC(C)N[C](C(=O)O)C(F)F: CC(C)N[C-](C(=O)O)C(F)F | 1.917
- CC(C)N[C](CN)C(=O)O: CC(C)N[C-](CN)C(=O)O | 1.406
- CC[C](NC1CC1)C(=O)O: CC[C-](NC1CC1)C(=O)O | 1.086
- CC[C](N[N+](=O)[O-])C(=O)O: CC[C-](N[N+](=O)[O-])C(=O)O | 2.320
- CCC(N[N+](=O)[O-])C([O])=O: CCC(N[N+](=O)[O-])C(=O)[O-] | 4.440
- CCN[C](B(O)O)C(=O)O: CCN[C-](B(O)O)C(=O)O | 1.775
- CCNC(B([O])O)C(=O)O: CCNC(B([O-])O)C(=O)O | 3.792
- CCN[C](C(C)=O)C(=O)O: CCN[C-](C(C)=O)C(=O)O | 2.208
- CN(C)[C](N)C(=O)O: CN(C)[C-](N)C(=O)O | 1.080